# Electron affinities of radicals (computed, gas phase, 298.15 K, ±0.5 kcal/mol)

{"radical": "[C]#CCCOC(=O)OC", "anion": "[C-]#CCCOC(=O)OC", "electron_affinity_kcal_per_mol": 71.9}